Distorted molecules: calculated positions (Å) and forces (eV/Å, ±0.009); atoms in the order of the SMILES, hydrogens last

CNC(=O)COC(C)=O

Energy above the relaxed shape: 0.183 eV

atom x y z Fx Fy Fz
C1 2.757 -0.837 1.272 -0.859 1.363 0.207
N2 1.458 -0.524 0.694 0.475 -0.829 0.307
C3 0.609 -1.504 0.360 -1.432 0.502 -0.585
O4 0.787 -2.691 0.510 0.368 -0.521 0.191
C5 -0.745 -1.060 -0.255 0.862 -0.107 0.781
O6 -0.770 0.374 -0.366 0.717 -0.355 -0.061
C7 -1.877 0.874 -0.884 -3.331 -1.797 -0.571
C8 -1.869 2.354 -1.001 -0.143 0.091 0.290
O9 -2.855 0.152 -1.165 2.208 1.636 0.415
H10 3.046 -0.021 1.938 0.045 -0.119 -0.166
H11 2.643 -1.718 1.845 0.032 -0.957 0.477
H12 3.484 -0.967 0.510 0.741 -0.193 -0.564
H13 1.198 0.398 0.458 -0.127 0.828 -0.142
H14 -1.553 -1.402 0.387 0.054 0.064 0.032
H15 -0.857 -1.553 -1.211 -0.026 0.143 -0.298
H16 -1.683 2.765 -0.010 0.059 0.102 -0.043
H17 -2.836 2.700 -1.359 0.218 -0.080 -0.070
H18 -1.061 2.654 -1.652 0.140 0.232 -0.200

N#CCCCC#N

Energy above the relaxed shape: 0.604 eV

atom x y z Fx Fy Fz
N1 -0.945 2.709 -0.546 -0.002 -0.026 0.010
C2 -1.102 1.615 -0.208 0.000 0.017 -0.011
C3 -1.243 0.210 0.178 -0.006 0.000 0.000
C4 -0.239 -0.672 -0.566 -0.072 0.007 -0.003
C5 1.212 -0.302 -0.255 -0.006 0.010 -0.013
C6 1.508 -0.477 1.167 1.437 -1.185 8.914
N7 1.703 -0.643 2.413 -1.407 1.185 -8.904
H8 -2.262 -0.108 -0.040 0.013 0.002 -0.002
H9 -1.096 0.130 1.256 0.003 0.002 0.000
H10 -0.420 -1.709 -0.290 0.008 -0.006 0.002
H11 -0.398 -0.580 -1.640 0.015 0.001 0.000
H12 1.409 0.737 -0.525 -0.001 0.012 0.008
H13 1.894 -0.926 -0.830 0.018 -0.017 0.000

CC(C)(C)/C=C/C=C/c1ccc(N)cc1

Energy above the relaxed shape: 0.360 eV

atom x y z Fx Fy Fz
C1 -2.991 -1.797 3.060 0.017 0.001 -0.005
C2 -2.568 -2.208 1.646 -0.057 0.061 -0.108
C3 -3.702 -1.911 0.673 -0.010 -0.012 -0.033
C4 -2.270 -3.710 1.635 0.006 0.006 -0.014
C5 -1.303 -1.472 1.296 0.464 -1.728 2.535
C6 -1.030 -0.651 0.339 -3.995 1.981 -4.604
C7 0.150 0.035 0.012 1.723 0.278 0.470
C8 0.342 0.880 -1.017 -0.206 -0.053 -0.042
C9 1.574 1.587 -1.357 -0.008 -0.010 0.014
C10 2.760 1.468 -0.622 0.031 -0.015 0.023
C11 3.905 2.156 -0.983 -0.016 0.008 -0.008
C12 3.910 2.999 -2.099 0.034 0.010 -0.003
N13 5.083 3.646 -2.494 -0.022 -0.026 0.033
C14 2.737 3.126 -2.842 -0.002 0.003 -0.005
C15 1.595 2.431 -2.471 -0.017 -0.012 0.013
H16 -2.190 -1.987 3.776 -0.004 0.002 -0.008
H17 -3.237 -0.736 3.097 0.002 0.006 0.007
H18 -3.868 -2.366 3.374 0.011 0.009 -0.016
H19 -4.594 -2.465 0.966 0.004 -0.004 0.008
H20 -3.441 -2.208 -0.343 -0.002 0.017 0.017
H21 -3.952 -0.850 0.668 0.005 0.009 -0.009
H22 -1.460 -3.951 2.324 0.009 0.002 0.006
H23 -1.976 -4.039 0.638 0.000 -0.003 0.000
H24 -3.153 -4.275 1.939 0.006 0.016 -0.006
H25 -0.465 -1.661 1.964 -0.052 -0.243 0.302
H26 -1.921 -0.416 -0.418 1.793 -0.458 1.498
H27 0.961 -0.182 0.699 0.321 0.161 -0.050
H28 -0.497 1.067 -1.682 -0.020 -0.014 0.013
H29 2.795 0.826 0.248 -0.005 0.005 -0.006
H30 4.810 2.040 -0.401 0.004 -0.002 0.004
H31 5.732 3.817 -1.744 -0.003 -0.006 -0.008
H32 4.933 4.476 -3.042 -0.004 0.020 -0.017
H33 2.722 3.768 -3.713 -0.004 -0.007 0.009
H34 0.693 2.545 -3.060 -0.003 -0.001 -0.006